Conformers, calculated (gas phase, atoms numbered as in the SMILES, hydrogens last, ±0.4 kJ/mol):

O=[N+]([O-])[C@@H](O)Cn1cccc1/C=C\c1nccs1

conformer	shape	energy above the lowest (kJ/mol)
1	O1-N2-C4-O5 168°; N2-C4-O5-H20 59°; N2-C4-C6-N7 -59°; C4-C6-N7-C8 85°; C10-C11-C12-C13 -59°; hydrogen bond O5-H···N15 1.81 Å	0.00
2	O1-N2-C4-O5 -178°; N2-C4-O5-H20 59°; N2-C4-C6-N7 -100°; C4-C6-N7-C8 -98°; C10-C11-C12-C13 64°; hydrogen bond O5-H···N15 1.84 Å	9.98
3	O1-N2-C4-O5 -19°; N2-C4-O5-H20 59°; N2-C4-C6-N7 -63°; C4-C6-N7-C8 92°; C10-C11-C12-C13 -8°	16.30
4	O1-N2-C4-O5 147°; N2-C4-O5-H20 44°; N2-C4-C6-N7 66°; C4-C6-N7-C8 82°; C10-C11-C12-C13 111°	16.86
5	O1-N2-C4-O5 166°; N2-C4-O5-H20 66°; N2-C4-C6-N7 -71°; C4-C6-N7-C8 79°; C10-C11-C12-C13 127°	19.46

CC(=O)C[C@@H](CO)CCF

conformer	shape	energy above the lowest (kJ/mol)
1	C1-C2-C4-C5 172°; C2-C4-C5-C6 165°; C4-C5-C6-O7 51°; C5-C6-O7-H19 77°; C4-C5-C8-C9 -63°	0.00
2	C1-C2-C4-C5 171°; C2-C4-C5-C6 166°; C4-C5-C6-O7 -162°; C5-C6-O7-H19 -76°; C4-C5-C8-C9 175°	0.72
3	C1-C2-C4-C5 96°; C2-C4-C5-C6 52°; C4-C5-C6-O7 48°; C5-C6-O7-H19 -79°; C4-C5-C8-C9 -70°; hydrogen bond O7-H···O3 2.06 Å	1.38
4	C1-C2-C4-C5 -167°; C2-C4-C5-C6 64°; C4-C5-C6-O7 59°; C5-C6-O7-H19 -177°; C4-C5-C8-C9 63°	2.33
5	C1-C2-C4-C5 109°; C2-C4-C5-C6 -60°; C4-C5-C6-O7 -53°; C5-C6-O7-H19 -69°; C4-C5-C8-C9 53°	2.71